Calculated isomers of C6H11FO (isolated molecules, 298.15 K, ±0.008 eV)

isomer	relative enthalpy (eV)
CC(C)CO/C=C\F	0.010
CC(C)CO/C=C/F	0.000